Calculated proton affinities (gas phase, 298.15 K, from a machine-learned potential, ±0.6 kcal/mol)

**NCNS(=O)(=O)c1cccc(C(=O)O)c1**

| ion formed | atom | proton affinity (kcal/mol) |
| --- | --- | --- |
| [NH3+]CNS(=O)(=O)c1cccc(C(=O)O)c1 | N | 220.3 |
| NCNS(=O)(=O)c1cccc(C(O)=[OH+])c1 | O | 193.2 |

**NCNS(=O)(=O)c1cccc(C(F)(F)F)c1**

| ion formed | atom | proton affinity (kcal/mol) |
| --- | --- | --- |
| [NH3+]CNS(=O)(=O)c1cccc(C(F)(F)F)c1 | N | 217.6 |

**NCNS(=O)(=O)c1cccc(C(N)=O)c1**

| ion formed | atom | proton affinity (kcal/mol) |
| --- | --- | --- |
| NC(=O)c1cccc(S(=O)(=O)NC[NH3+])c1 | N | 224.3 |
| NCNS(=O)(=O)c1cccc(C(N)=[OH+])c1 | O | 208.2 |

**NCNS(=O)(=O)c1cccc(C=O)c1**

| ion formed | atom | proton affinity (kcal/mol) |
| --- | --- | --- |
| [NH3+]CNS(=O)(=O)c1cccc(C=O)c1 | N | 219.4 |
| NCNS(=O)(=O)c1cccc(C=[OH+])c1 | O | 194.7 |